## Calculated geometry (gas phase, Å, at the energy minimum)

### O[C@@H](/C=C\CCl)CCl, C5H8Cl2O

Rotational constants (GHz): 1.990, 0.735, 0.570

16
O[C@@H](/C=C\CCl)CCl
O -0.688 0.780 2.140
H -1.268 0.576 -1.167
H 1.165 -2.452 -0.172
H 0.447 1.219 0.472
C -1.542 0.742 -0.130
H 2.723 -0.977 -1.339
C 0.094 -0.890 0.701
Cl 0.908 -0.648 -2.781
H -0.403 -1.555 1.396
H -1.081 1.658 2.185
C 0.976 -1.386 -0.169
H 1.791 0.466 -0.914
C -0.348 0.538 0.791
H -2.364 0.091 0.156
C 1.725 -0.584 -1.176
Cl -2.135 2.425 0.007

### Cc1nc(NOC(F)(F)F)n[nH]1, C4H5F3N4O

Rotational constants (GHz): 2.306, 0.481, 0.431

17
Cc1nc(NOC(F)(F)F)n[nH]1
N 1.695 -0.577 0.478
C -2.476 0.936 -1.481
H -2.979 0.498 -2.340
C -1.220 0.208 -1.171
F 3.210 0.064 2.590
F 1.562 1.395 2.277
O 1.287 -0.782 1.836
H -2.258 1.980 -1.696
N 0.429 -1.267 -1.390
H -1.080 -1.177 -2.777
H 2.208 -1.416 0.233
C 1.883 0.161 2.618
F 1.468 -0.072 3.850
H -3.143 0.900 -0.625
N -0.716 -0.780 -1.931
N -0.423 0.422 -0.139
C 0.553 -0.494 -0.330

### c1ccc2cc(Oc3ncno3)ccc2c1, C12H8N2O2

Rotational constants (GHz): 1.898, 0.255, 0.240

24
c1ccc2cc(Oc3ncno3)ccc2c1
C -1.091 -1.217 3.579
H -2.874 0.927 1.633
C -2.161 -0.410 3.138
N 1.122 1.032 -5.157
C 0.067 -1.290 2.848
C 1.509 0.095 -0.298
C 0.420 0.881 -0.720
O 0.905 1.880 -4.046
H -1.188 -1.780 4.497
H 1.215 -1.032 -5.231
H -3.069 -0.360 3.722
H 0.890 -1.908 3.182
C -0.739 0.974 -0.010
C 1.392 -0.614 0.867
C -0.872 0.248 1.199
C 0.206 -0.560 1.642
O 0.540 1.681 -1.865
C 0.765 1.066 -3.008
H 2.214 -1.227 1.211
N 0.859 -0.199 -3.270
H 2.407 0.056 -0.895
C -2.055 0.308 1.975
C 1.081 -0.153 -4.625
H -1.545 1.599 -0.369

### C=CO[C@@H](/C=C/Cl)c1cccs1, C9H9ClOS

Rotational constants (GHz): 0.981, 0.449, 0.356

21
C=CO[C@@H](/C=C/Cl)c1cccs1
Cl 1.931 3.081 2.986
S 1.449 0.138 -1.470
C 0.111 -2.065 1.266
C 0.707 0.365 -2.996
H -1.260 -3.490 0.659
H 0.757 -2.773 1.763
H -1.291 0.721 -3.731
C -1.004 -2.443 0.644
H 1.853 0.714 2.733
C 1.356 1.586 2.343
C -0.054 0.298 -0.654
C 0.385 1.538 1.441
H 1.301 0.328 -3.894
H -2.103 0.649 -1.221
O 0.620 -0.810 1.397
H -0.074 2.447 1.076
H -1.652 -1.768 0.109
C -1.076 0.523 -1.533
H -1.186 0.140 1.121
C -0.131 0.258 0.846
C -0.639 0.563 -2.886

### C=CO[C@@H](/C=C\Cl)c1cccs1, C9H9ClOS

Rotational constants (GHz): 0.883, 0.557, 0.433

21
C=CO[C@@H](/C=C\Cl)c1cccs1
C -2.113 -0.251 -0.436
H -0.312 0.185 -1.491
O -0.381 -1.760 -0.789
C 1.047 0.541 2.835
C 0.630 1.427 0.738
H 0.623 2.165 -0.051
H -3.926 0.807 -0.728
C -2.862 0.748 -0.887
H 0.883 -3.174 -1.432
C 1.855 -1.304 -1.601
H 1.657 2.552 2.347
S 0.260 -0.749 2.028
H 1.388 0.414 3.848
C 0.835 -2.104 -1.294
Cl -2.225 2.092 -1.768
H 2.743 -1.754 -2.013
C 1.179 1.638 2.032
H 1.849 -0.238 -1.445
C 0.098 0.177 0.589
H -2.597 -1.041 0.124
C -0.630 -0.370 -0.605